Vibrations of COC(=O)C[C@H](N)CS(C)(=O)=O, C6H13NO4S (calculated, gas phase, harmonic)

Vibrational wavenumbers, cm⁻¹: 33, 39, 56, 104, 154, 156, 168, 177, 188, 247, 259, 303, 321, 347, 358, 388, 445, 476, 487, 548, 599, 712, 721, 792, 867, 887, 919, 921, 970, 983, 1001, 1047, 1090, 1108, 1170, 1186, 1194, 1206, 1218, 1240, 1284, 1292, 1356, 1366, 1383, 1398, 1427, 1440, 1456, 1462, 1467, 1482, 1498, 1508, 1670, 1781, 3051, 3057, 3066, 3068, 3076, 3103, 3126, 3152, 3172, 3182, 3185, 3486, 3572
Zero-point energy: 5.558 eV
Entropy at 298.15 K (vibrations below 60 cm^-1 counted as 60): 491.1 J/(mol K)
Rotational constants (GHz): 1.526, 0.425, 0.368